Calculated tautomers (isolated molecules, 298.15 K, ±3 kJ/mol):

tautomer A: tautomer B | ΔH (A to B) (kJ/mol) | ΔG (A to B) (kJ/mol)
C=Cc1ccc2c(c1)=NC(C(C)=O)N=2: C=Cc1ccc2nc(C(C)=O)[nH]c2c1 | -148.5 | -147.8
C=C(O)C1=Nc2cc(=CC)ccc2=N1: C=Cc1ccc2nc(C(C)=O)[nH]c2c1 | -126.5 | -129.5
CC=c1ccc2c(c1)N=C(C(C)=O)N=2: C=Cc1ccc2nc(C(C)=O)[nH]c2c1 | -115.3 | -114.0
C=Cc1ccc2c(c1)=NC(C(=C)O)N=2: C=Cc1ccc2nc(C(C)=O)[nH]c2c1 | -191.2 | -194.9
CS(=O)(=O)C=C(O)OC=[N+]([O-])O: CS(=O)(=O)CC(=O)OC[N+](=O)[O-] | -129.4 | -130.8
CS(=O)(=O)CC(=O)OC=[N+]([O-])O: CS(=O)(=O)CC(=O)OC[N+](=O)[O-] | -71.4 | -71.2
CS(=O)(=O)C=C(O)OC[N+](=O)[O-]: CS(=O)(=O)CC(=O)OC[N+](=O)[O-] | -60.4 | -63.3